Bond strengths of C1=CC(Oc2ccccc2)C=C1, computed (gas phase, 298.15 K, from a machine-learned potential, ±0.5 kcal/mol)

bond,radicals formed,bond dissociation enthalpy (kcal/mol)
C-H,[C]1=CC=CC1Oc1ccccc1 + [H],116.2
C-H,[C]1=CC(Oc2ccccc2)C=C1 + [H],115.1
C-H,[c]1ccc(OC2C=CC=C2)cc1 + [H],113.5
C-H,[c]1cccc(OC2C=CC=C2)c1 + [H],112.3
C-H,[c]1ccccc1OC1C=CC=C1 + [H],112.2
C-O,[O]C1C=CC=C1 + [c]1ccccc1,101.1
C-H,C1=C[C](Oc2ccccc2)C=C1 + [H],71.7
C-O,[CH]1C=CC=C1 + [O]c1ccccc1,44.6